Conformers, calculated (isolated molecules, atoms numbered as in the SMILES, hydrogens last, machine-learned potential, ±0.1 kcal/mol)

**CNc1c(S(C)(=O)=O)ccc2nc(NOC)nnc12**

conformer	shape	relative energy (kcal/mol)
1	C1-N2-C3-C4 174°; C3-C4-S5-C6 76°; N12-C13-N14-O15 -29°; C13-N14-O15-C16 102°; hydrogen bond N2-H···O8 1.90 Å	0.00
2	C1-N2-C3-C4 176°; C3-C4-S5-C6 76°; N12-C13-N14-O15 -148°; C13-N14-O15-C16 -105°; hydrogen bond N2-H···O7 1.90 Å	0.74

**C[C@@H](Cc1ccc([N+](=O)[O-])cc1)OC(=O)CS**

conformer	shape	relative energy (kcal/mol)
1	C1-C2-C3-C4 54°; C2-C3-C4-C5 83°; C6-C7-N8-O9 -1°; C1-C2-O13-C14 155°; C2-O13-C14-O15 -1°	0.00
2	C1-C2-C3-C4 -75°; C2-C3-C4-C5 104°; C6-C7-N8-O9 0°; C1-C2-O13-C14 159°; C2-O13-C14-O15 -4°	0.16
3	C1-C2-C3-C4 59°; C2-C3-C4-C5 -90°; C6-C7-N8-O9 1°; C1-C2-O13-C14 157°; C2-O13-C14-O15 3°	0.39
4	C1-C2-C3-C4 -73°; C2-C3-C4-C5 104°; C6-C7-N8-O9 178°; C1-C2-O13-C14 158°; C2-O13-C14-O15 -4°	0.41
5	C1-C2-C3-C4 -178°; C2-C3-C4-C5 84°; C6-C7-N8-O9 0°; C1-C2-O13-C14 85°; C2-O13-C14-O15 -2°	0.93

**N[C@@H](/C=N/O)[C@@H]1CC[C@@H]([N+](=O)[O-])[C@@H]2CC[C@H]21**

conformer	shape	relative energy (kcal/mol)
1	H17-N1-C2-C3 63°; N1-C2-C3-N4 -122°; C3-N4-O5-H21 -179°; N1-C2-C6-C7 -178°; C8-C9-N10-O11 63°; C2 on C6 equatorial; N10 on C9 equatorial; C14 on C13 equatorial; C15 on C16 equatorial	0.00
2	H17-N1-C2-C3 142°; N1-C2-C3-N4 -7°; C3-N4-O5-H21 -179°; N1-C2-C6-C7 59°; C8-C9-N10-O11 61°; C2 on C6 equatorial; N10 on C9 equatorial; C14 on C13 equatorial; C15 on C16 equatorial	0.45
3	H17-N1-C2-C3 -53°; N1-C2-C3-N4 -117°; C3-N4-O5-H21 -180°; N1-C2-C6-C7 64°; C8-C9-N10-O11 64°; C2 on C6 equatorial; N10 on C9 equatorial; C14 on C13 equatorial; C15 on C16 equatorial	0.63
4	H17-N1-C2-C3 56°; N1-C2-C3-N4 11°; C3-N4-O5-H21 180°; N1-C2-C6-C7 178°; C8-C9-N10-O11 59°; C2 on C6 equatorial; N10 on C9 equatorial; C14 on C13 equatorial; C15 on C16 equatorial	1.22

**N[C@@H](/C=N/O)[C@@H]1CC[C@H]([N+](=O)[O-])[C@@H]2CC[C@@H]12**

conformer	shape	relative energy (kcal/mol)
1	H17-N1-C2-C3 -62°; N1-C2-C3-N4 -115°; C3-N4-O5-H21 180°; N1-C2-C6-C7 177°; C8-C9-N10-O11 164°; C2 on C6 equatorial; N10 on C9 axial; C14 on C13 equatorial; C15 on C16 equatorial	0.00
2	H17-N1-C2-C3 69°; N1-C2-C3-N4 5°; C3-N4-O5-H21 179°; N1-C2-C6-C7 63°; C8-C9-N10-O11 -17°; C2 on C6 equatorial; N10 on C9 axial; C14 on C13 equatorial; C15 on C16 equatorial	0.19
3	H17-N1-C2-C3 -56°; N1-C2-C3-N4 -119°; C3-N4-O5-H21 -180°; N1-C2-C6-C7 64°; C8-C9-N10-O11 165°; C2 on C6 equatorial; N10 on C9 axial; C14 on C13 equatorial; C15 on C16 equatorial	0.53
4	H17-N1-C2-C3 -57°; N1-C2-C3-N4 13°; C3-N4-O5-H21 179°; N1-C2-C6-C7 180°; C8-C9-N10-O11 164°; C2 on C6 equatorial; N10 on C9 axial; C14 on C13 equatorial; C15 on C16 equatorial	0.57
5	H17-N1-C2-C3 171°; N1-C2-C3-N4 140°; C3-N4-O5-H21 -180°; N1-C2-C6-C7 71°; C8-C9-N10-O11 163°; C2 on C6 equatorial; N10 on C9 axial; C14 on C13 equatorial; C15 on C16 equatorial	1.00